Isomers, calculated (gas phase, 298.15 K)

C6H6 (±0.7 kJ/mol):

isomer,relative enthalpy (kJ/mol)
C#C/C=C/C=C,0
C#C/C=C\C=C,0

C11H13BO2 (±3 kJ/mol):

isomer,relative enthalpy (kJ/mol)
C=CC/C=C/c1cccc(B(O)O)c1,32
C=C(C)c1cccc(/C=C/B(O)O)c1,11
C=C(C)/C=C/c1cccc(B(O)O)c1,0